Torsional profiles (computed, isolated molecules, the rest relaxed at each angle, atoms numbered as in the SMILES, hydrogens last, ±0.1 kcal/mol):

C=C/C=C/C[SiH3]:

C3-C4-C5-Si6 angle (degrees): torsional energy (kcal/mol)
0: 1.5
15: 1.6
30: 1.8
45: 1.8
60: 1.4
75: 0.7
90: 0.2
105: 0.0
120: 0.2
135: 0.8
150: 1.7
165: 2.7
180: 3.2
195: 2.7
210: 1.7
225: 0.8
240: 0.2
255: 0.0
270: 0.2
285: 0.7
300: 1.4
315: 1.8
330: 1.8
345: 1.6

CCc1c[nH]c(=O)nc1N:

C1-C2-C3-C4 angle (degrees): torsional energy (kcal/mol)
0: 0.0
15: 0.3
30: 1.2
45: 2.2
60: 2.4
75: 1.6
90: 0.6
105: 0.2
120: 0.8
135: 2.5
150: 4.4
165: 5.8
180: 6.5
195: 5.8
210: 4.4
225: 2.5
240: 0.8
255: 0.2
270: 0.6
285: 1.6
300: 2.4
315: 2.2
330: 1.2
345: 0.3

CS[C@@H]1CCCO1:

C1-S2-C3-C4 angle (degrees): torsional energy (kcal/mol)
0: 4.7
15: 5.6
30: 4.2
45: 2.7
60: 2.2
75: 3.0
90: 3.7
105: 3.8
120: 3.7
135: 2.8
150: 1.1
165: 0.1
180: 0.0
195: 0.9
210: 2.2
225: 3.5
240: 4.1
255: 3.7
270: 2.9
285: 2.6
300: 3.0
315: 3.6
330: 4.2
345: 4.7

CC(=O)c1ccnc(O)c1:

C1-C2-C4-C5 angle (degrees): torsional energy (kcal/mol)
0: 0.3
15: 0.5
30: 1.1
45: 2.0
60: 3.1
75: 4.1
90: 4.5
105: 4.0
120: 3.0
135: 1.8
150: 0.9
165: 0.2
180: 0.0
195: 0.2
210: 0.9
225: 1.8
240: 3.0
255: 4.0
270: 4.5
285: 4.1
300: 3.1
315: 2.0
330: 1.1
345: 0.5